Computed positions (Å), relaxed molecules. Atoms in the order of the SMILES, hydrogens last

**C=C[C@H](C[C@@H](C=C)P(C)C)c1cccs1**

Bonds of each atom but hydrogen, with their lengths:
C1: C2 1.330, H16 1.083, H17 1.081
C2: C1 1.330, C3 1.504, H18 1.087
C3: C2 1.504, C4 1.538, C11 1.503, H19 1.094
C4: C3 1.538, C5 1.531, H20 1.094, H21 1.092
C5: C4 1.531, C6 1.496, P8 1.865, H22 1.095
C6: C5 1.496, C7 1.334, H23 1.087
C7: C6 1.334, H24 1.081, H25 1.082
P8: C5 1.865, C9 1.836, C10 1.839
C9: P8 1.836, H26 1.090, H27 1.088, H28 1.093
C10: P8 1.839, H29 1.088, H30 1.092, H31 1.090
C11: C3 1.503, C12 1.367, S15 1.725
C12: C11 1.367, C13 1.424, H32 1.080
C13: C12 1.424, C14 1.364, H33 1.079
C14: C13 1.364, S15 1.715, H34 1.076
S15: C11 1.725, C14 1.715

C3 [C@H]: H19, C4, C11 anticlockwise seen from C2
C5 [C@@H]: H22, C6, P8 clockwise seen from C4

34
C=C[C@H](C[C@@H](C=C)P(C)C)c1cccs1
C 0.880 -2.297 1.604
C 0.768 -1.838 0.361
C 1.197 -0.464 -0.076
C 0.000 0.352 -0.592
C -1.050 0.624 0.489
C -0.474 1.436 1.606
C -0.528 1.101 2.896
P -2.493 1.551 -0.243
C -3.678 1.374 1.148
C -3.170 0.239 -1.339
C 2.284 -0.533 -1.111
C 3.553 -0.031 -1.024
C 4.329 -0.259 -2.196
C 3.633 -0.931 -3.157
S 2.037 -1.288 -2.642
H 1.303 -1.683 2.390
H 0.561 -3.296 1.867
H 0.342 -2.472 -0.412
H 1.623 0.051 0.790
H 0.368 1.301 -0.992
H -0.453 -0.187 -1.427
H -1.422 -0.325 0.888
H 0.004 2.369 1.318
H -0.107 1.739 3.661
H -0.995 0.178 3.215
H -4.649 1.764 0.843
H -3.331 1.952 2.002
H -3.795 0.330 1.449
H -2.566 0.138 -2.238
H -3.226 -0.726 -0.832
H -4.174 0.530 -1.648
H 3.915 0.481 -0.145
H 5.352 0.061 -2.317
H 3.966 -1.237 -4.133

**C=C(C)[SiH2]OCC(=O)O**

Bonds of each atom but hydrogen, with their lengths:
C1: C2 1.341, H10 1.085, H11 1.082
C2: C1 1.341, C3 1.504, Si4 1.851
C3: C2 1.504, H12 1.089, H13 1.089, H14 1.089
Si4: C2 1.851, O5 1.651, H15 1.480, H16 1.478
O5: Si4 1.651, C6 1.391
C6: O5 1.391, C7 1.511, H17 1.089, H18 1.095
C7: C6 1.511, O8 1.201, O9 1.346
O8: C7 1.201
O9: C7 1.346, H19 0.966

19
C=C(C)[SiH2]OCC(=O)O
C 2.403 -1.352 1.421
C 1.470 -0.499 0.973
C 1.703 0.987 0.970
Si -0.126 -1.227 0.383
O -0.422 -0.819 -1.189
C -1.615 -0.275 -1.652
C -1.830 1.134 -1.150
O -1.156 1.688 -0.325
O -2.902 1.694 -1.740
H 3.354 -0.999 1.806
H 2.246 -2.423 1.416
H 0.949 1.502 1.564
H 1.618 1.386 -0.040
H 2.690 1.226 1.364
H -1.289 -0.793 1.188
H -0.003 -2.697 0.468
H -1.600 -0.250 -2.741
H -2.491 -0.862 -1.356
H -3.000 2.576 -1.359